## Heats of reaction (calculated, isolated molecules, 298.15 K, ±2 kJ/mol)

reaction: type | ΔH (kJ/mol)
CC(=O)CPCN + methane, C ⇌ acetaldehyde, CC=O + CCPCN: exchange of groups with methane | 51.3
CC(=O)CPCN + methanol, CO ⇌ COC(C)(O)CPCN: addition of methanol to the carbonyl group | -37.8
CC(=O)CPCN + methylamine, CN ⇌ CN=C(C)CPCN + water, O: imine formation with methylamine | 1.9
CC(=O)CPCN + methane, C ⇌ acetone, CC(C)=O + CPCN: exchange of groups with methane | 14.8
CC(=O)CPCN + water, O ⇌ CC(O)(O)CPCN: hydration of the carbonyl group | -19.0
CC(=O)CPCN + chlorine, ClCl ⇌ NCPCC(=O)CCl + hydrogen chloride, Cl: chlorination of a saturated carbon | -101.7
CC(=O)CPCN + hydroxylamine, NO ⇌ CC(CPCN)=NO + water, O: oxime formation | -48.2
CC(=O)CPCN + hydrogen cyanide, C#N ⇌ CC(O)(C#N)CPCN: addition of hydrogen cyanide to the carbonyl group | -61.3
CC(=O)NCP + chlorine, ClCl ⇌ O=C(CCl)NCP + hydrogen chloride, Cl: chlorination of a saturated carbon | -113.3
CC(=O)NCP + methane, C ⇌ ethane, CC + O=CNCP: exchange of groups with methane | 37.0
CC(=O)NCP + chlorine, ClCl ⇌ CC(=O)NC(P)Cl + hydrogen chloride, Cl: chlorination of a saturated carbon | -123.8
CC(=O)NCP + water, O ⇌ acetic acid, CC(=O)O + NCP: hydrolysis of the C(=O)-N bond | 21.3